Computed tautomeric equilibria (isolated molecules, 298.15 K, machine-learned potential, ±2 kJ/mol):

| tautomer A | tautomer B | ΔH (A to B) (kJ/mol) | ΔG (A to B) (kJ/mol) |
| --- | --- | --- | --- |
| C=CC1CC(C(C)(C)C)=C(O)O1 | C=CC1CC(C(C)(C)C)C(=O)O1 | -105 | -101 |